**Heats of reaction (calculated, gas phase, 298.15 K, ±1.5 to 3 kJ/mol)**

{"reaction": "OOCBr + N = NCOO + Br", "type": "exchange of bromine for amino", "reaction_enthalpy_kj_per_mol": -3.0}
{"reaction": "OOCBr + ClCl = OOC(Cl)Br + Cl", "type": "chlorination of a saturated carbon", "reaction_enthalpy_kj_per_mol": -104.2}
{"reaction": "OOCBr + Cl = OOCCl + Br", "type": "exchange of bromine for chlorine", "reaction_enthalpy_kj_per_mol": 6.3}
{"reaction": "OOCBr + CSC = OCBr + CS(C)=O", "type": "oxidation of dimethyl sulfide by the hydroperoxide", "reaction_enthalpy_kj_per_mol": -189.1}
{"reaction": "OOCC1CC1 + [H][H] = CC(C)COO", "type": "opening of the three-membered ring with hydrogen", "reaction_enthalpy_kj_per_mol": -158.8}
{"reaction": "OOCC1CC1 = O=CC1CC1 + O", "type": "loss of water from the hydroperoxide", "reaction_enthalpy_kj_per_mol": -255.3}
{"reaction": "OOCC1CC1 + [H][H] = CCCCOO", "type": "opening of the three-membered ring with hydrogen", "reaction_enthalpy_kj_per_mol": -151.1}
{"reaction": "OOCC1CC1 + ClCl = OOCC1(Cl)CC1 + Cl", "type": "chlorination of a saturated carbon", "reaction_enthalpy_kj_per_mol": -123.2}
{"reaction": "OOCC1CCC1 + [H][H] = CCCCCOO", "type": "opening of the four-membered ring with hydrogen", "reaction_enthalpy_kj_per_mol": -143.8}
{"reaction": "OOCC1CCC1 + ClCl = OOCC1(Cl)CCC1 + Cl", "type": "chlorination of a saturated carbon", "reaction_enthalpy_kj_per_mol": -137.2}
{"reaction": "OOCC1CCC1 + ClCl = OOCC1CCC1Cl + Cl", "type": "chlorination of a saturated carbon", "reaction_enthalpy_kj_per_mol": -141.4}
{"reaction": "OOCC1CCC1 = O=CC1CCC1 + O", "type": "loss of water from the hydroperoxide", "reaction_enthalpy_kj_per_mol": -245.6}
{"reaction": "OOCCc1ccccc1 + C = CCOO + Cc1ccccc1", "type": "exchange of groups with methane", "reaction_enthalpy_kj_per_mol": 11.1}
{"reaction": "OOCCc1ccccc1 + C = CCc1ccccc1 + COO", "type": "exchange of groups with methane", "reaction_enthalpy_kj_per_mol": 23.7}
{"reaction": "OOCCc1ccccc1 + [H][H] = OCCc1ccccc1 + O", "type": "reduction of the hydroperoxide with hydrogen", "reaction_enthalpy_kj_per_mol": -319.6}
{"reaction": "OOCCc1ccccc1 + ClCl = OOCC(Cl)c1ccccc1 + Cl", "type": "chlorination of a saturated carbon", "reaction_enthalpy_kj_per_mol": -121.8}
{"reaction": "OOCCl + [H][H] = OCCl + O", "type": "reduction of the hydroperoxide with hydrogen", "reaction_enthalpy_kj_per_mol": -317.3}
{"reaction": "OOCCl + ClCl = OOC(Cl)Cl + Cl", "type": "chlorination of a saturated carbon", "reaction_enthalpy_kj_per_mol": -105.5}
{"reaction": "OOCCl = O=CCl + O", "type": "loss of water from the hydroperoxide", "reaction_enthalpy_kj_per_mol": -258.8}
{"reaction": "OOCCl + CSC = OCCl + CS(C)=O", "type": "oxidation of dimethyl sulfide by the hydroperoxide", "reaction_enthalpy_kj_per_mol": -189.7}
{"reaction": "OOCF + ClCl = OOC(F)Cl + Cl", "type": "chlorination of a saturated carbon", "reaction_enthalpy_kj_per_mol": -118.0}
{"reaction": "OOCF + CSC = OCF + CS(C)=O", "type": "oxidation of dimethyl sulfide by the hydroperoxide", "reaction_enthalpy_kj_per_mol": -191.5}
{"reaction": "OOCF + [H][H] = OCF + O", "type": "reduction of the hydroperoxide with hydrogen", "reaction_enthalpy_kj_per_mol": -319.1}
{"reaction": "OOCF = O=CF + O", "type": "loss of water from the hydroperoxide", "reaction_enthalpy_kj_per_mol": -277.9}
{"reaction": "OOCOC(F)(F)F + CSC = OCOC(F)(F)F + CS(C)=O", "type": "oxidation of dimethyl sulfide by the hydroperoxide", "reaction_enthalpy_kj_per_mol": -193.6}
{"reaction": "OOCOC(F)(F)F + [H][H] = OCOC(F)(F)F + O", "type": "reduction of the hydroperoxide with hydrogen", "reaction_enthalpy_kj_per_mol": -321.2}
{"reaction": "OOCOC(F)(F)F + ClCl = OOC(Cl)OC(F)(F)F + Cl", "type": "chlorination of a saturated carbon", "reaction_enthalpy_kj_per_mol": -108.9}
{"reaction": "OOCOC(F)(F)F = O=COC(F)(F)F + O", "type": "loss of water from the hydroperoxide", "reaction_enthalpy_kj_per_mol": -271.6}
{"reaction": "OOCOc1ccccc1 + CSC = OCOc1ccccc1 + CS(C)=O", "type": "oxidation of dimethyl sulfide by the hydroperoxide", "reaction_enthalpy_kj_per_mol": -191.3}
{"reaction": "OOCOc1ccccc1 + O[N+](=O)[O-] = O=[N+]([O-])c1ccccc1OCOO + O", "type": "nitration of the aromatic ring with nitric acid", "reaction_enthalpy_kj_per_mol": -110.1}
{"reaction": "OOCOc1ccccc1 + [H][H] = OCOc1ccccc1 + O", "type": "reduction of the hydroperoxide with hydrogen", "reaction_enthalpy_kj_per_mol": -318.9}
{"reaction": "OOCOc1ccccc1 + O[N+](=O)[O-] = O=[N+]([O-])c1ccc(OCOO)cc1 + O", "type": "nitration of the aromatic ring with nitric acid", "reaction_enthalpy_kj_per_mol": -128.8}
{"reaction": "C=CCOOC + C = C=C + CCOOC", "type": "exchange of groups with methane", "reaction_enthalpy_kj_per_mol": 16.5}
{"reaction": "C=CCOOC + Cl = COOCC(C)Cl", "type": "addition of hydrogen chloride to the C=C bond", "reaction_enthalpy_kj_per_mol": -77.6}
{"reaction": "C=CCOOC + BrBr = COOCC(Br)CBr", "type": "addition of bromine to the C=C bond", "reaction_enthalpy_kj_per_mol": -121.0}
{"reaction": "C=CCOOC + [H][H] = CCCOOC", "type": "hydrogenation of the C=C bond", "reaction_enthalpy_kj_per_mol": -130.3}
{"reaction": "CC#CCOOC + ClCl = COOCC#CCCl + Cl", "type": "chlorination of a saturated carbon", "reaction_enthalpy_kj_per_mol": -100.5}
{"reaction": "CC#CCOOC + [H][H] = CC=CCOOC", "type": "hydrogenation of the C#C bond to C=C", "reaction_enthalpy_kj_per_mol": -169.9}
{"reaction": "CC#CCOOC + ClCl = CC#CC(Cl)OOC + Cl", "type": "chlorination of a saturated carbon", "reaction_enthalpy_kj_per_mol": -123.8}
{"reaction": "CC#CCOOC + C = C#CCOOC + CC", "type": "exchange of groups with methane", "reaction_enthalpy_kj_per_mol": 30.6}
{"reaction": "CCOOC + ClCl = CCOOCCl + Cl", "type": "chlorination of a saturated carbon", "reaction_enthalpy_kj_per_mol": -133.4}
{"reaction": "CCOOC + ClCl = COOCCCl + Cl", "type": "chlorination of a saturated carbon", "reaction_enthalpy_kj_per_mol": -116.4}
{"reaction": "CCOOC + C = CC + COOC", "type": "exchange of groups with methane", "reaction_enthalpy_kj_per_mol": 23.6}
{"reaction": "CCOOC + [H][H] = CCO + CO", "type": "reduction of the peroxide with hydrogen", "reaction_enthalpy_kj_per_mol": -281.2}
{"reaction": "COCCOOC + C = CCOOC + COC", "type": "exchange of groups with methane", "reaction_enthalpy_kj_per_mol": 18.9}
{"reaction": "COCCOOC + C = CCOC + COOC", "type": "exchange of groups with methane", "reaction_enthalpy_kj_per_mol": 18.2}
{"reaction": "COCCOOC + ClCl = COOCC(Cl)OC + Cl", "type": "chlorination of a saturated carbon", "reaction_enthalpy_kj_per_mol": -143.5}
{"reaction": "COCCOOC + ClCl = COOCCOCCl + Cl", "type": "chlorination of a saturated carbon", "reaction_enthalpy_kj_per_mol": -137.1}